Geometry, calculated (gas phase, Å, at the energy minimum)

19
C8H8F2O
H 1.7704 -0.8124 2.2881
C 1.0674 -0.6531 1.4852
C -0.0030 0.8247 -1.1312
C 0.6525 0.7414 -2.2879
F 0.2659 -0.2264 -4.3777
F 1.9598 -0.9588 -3.2162
H 0.0639 -1.2935 -2.7084
H -0.0037 1.7309 -0.5365
H -1.4975 0.3766 5.1453
H 1.3916 -0.8312 0.4713
O -0.7212 -0.2107 -0.6308
H -2.0401 -0.7144 0.8033
H 1.1936 1.5993 -2.6551
C -0.1798 -0.2486 1.7473
C 0.6807 -0.4927 -3.1067
H -1.6254 0.9983 0.7796
C -1.2183 -0.0118 0.6786
C -1.1108 0.1972 4.1729
C -0.6460 -0.0147 3.0789
SMILES: C#CC(=C)CO/C=C\C(F)F

38
C16H17N3O2
H 0.9283 -1.4402 -5.2508
C 0.0828 -2.5598 -2.1314
N 2.3132 1.3806 -2.3332
H -1.6793 3.4902 1.3878
H 0.5540 0.7518 3.3503
C 1.2436 -0.5369 -2.6447
C -0.4521 0.1278 1.5426
H -0.2736 -2.9237 -0.0485
H -0.0149 2.9845 3.8910
H -1.3303 -0.4826 1.3174
C 0.5182 -2.0802 -4.4824
H -0.2414 4.3530 1.9130
C 0.7610 -1.0710 -0.2989
H -1.6548 3.5908 3.8164
C -0.7225 3.3717 1.9008
N -0.5381 -3.7257 -2.4518
H 1.0564 2.1689 1.5668
C -0.4439 0.4298 3.0379
C 0.1658 -2.2209 -0.7435
C -0.6235 -4.0433 -3.7273
C -0.9537 2.9074 3.3336
C 1.3065 -0.2368 -1.3069
O 1.8433 0.4231 -3.3444
C 0.7958 -0.6694 1.1429
C -0.1143 -3.2592 -4.7825
C -1.4701 1.4765 3.4703
H -1.7267 1.3045 4.5168
N 1.9867 0.9625 -1.2064
C 0.6249 -1.7111 -3.1305
H -2.3903 1.3508 2.8939
C 0.1214 2.4290 1.0615
O -0.6176 1.2645 0.7136
H 0.8549 -1.5599 1.7710
H -0.6308 -0.5165 3.5501
H 0.3911 2.9033 0.1191
H -0.2274 -3.5930 -5.8031
H 1.6827 -0.0638 1.3402
H -1.1254 -4.9767 -3.9507
SMILES: c1cnc2cc(C[C@H]3CCCCCO3)c3nnoc3c2c1

41
C13H19F2N5O2
N 0.1869 1.7121 1.3050
H 0.4825 -0.6552 -0.8508
C -0.1058 -0.7052 1.1998
H -1.0720 4.6990 -1.4384
H -3.4113 -2.3781 -0.5767
H -1.0061 -0.6584 1.8103
H -2.4372 0.9055 1.0950
H 4.8168 -1.2520 -0.6745
H 0.7712 1.8586 -0.7346
H -0.9271 -2.6728 -0.4786
C -0.7800 3.6550 -1.4994
C -0.1302 1.8838 -0.1013
H 0.8833 0.3993 2.7460
N 2.6722 -3.3825 -1.1466
O -0.6765 3.1813 -0.1753
F 4.2763 -0.6174 1.8212
C -2.7811 -1.5844 -0.1734
C 3.0110 -0.9883 1.5078
C 2.2166 0.2954 1.1338
C -0.4529 -0.5813 -0.2809
H -2.9037 1.8826 -0.2718
N 4.0184 -1.8598 -0.6002
H -2.7612 -1.7265 0.9102
H -1.1584 0.8761 -1.6672
F 2.4815 -1.5980 2.5831
C 0.7944 0.4492 1.6564
H 0.1783 3.5787 -2.0221
H -3.4984 -0.1291 -1.5788
N 2.2198 -2.8668 0.0297
C -1.0799 0.7883 -0.5776
N 3.7479 -2.7853 -1.5321
C -1.3713 -1.7117 -0.7448
H -1.4318 -1.6811 -1.8366
C 3.0788 -1.9306 0.3492
H -4.3753 -0.1284 -0.0593
H -1.5359 3.1094 -2.0701
C -2.4855 0.9144 0.0046
C -3.3788 -0.2180 -0.4940
O 2.7970 1.1003 0.4507
H 0.7633 2.4918 1.5945
H 0.3640 -1.6696 1.3881
SMILES: CO[C@H]1N[C@H](C(=O)C(F)(F)c2nnn[nH]2)C[C@H]2CCCC[C@H]21

41
C13H19F2N5O2
H -1.5233 2.1669 3.7231
N 1.7968 -1.3772 -6.3665
H 1.8624 -2.7211 0.4389
N 1.5246 -0.0338 0.3359
H 1.7490 -0.3541 2.3497
C -0.1952 0.5062 1.9417
C -2.9927 1.2247 2.4696
H -1.2918 0.7931 -1.3296
H -3.4996 0.2577 2.4030
O 0.4404 -1.7568 1.6160
H 0.9702 -3.7035 1.6116
O 2.5008 0.3444 -2.1335
H -1.2717 -0.8356 3.2222
H 2.4051 -0.4841 0.1333
H -0.1046 0.1675 4.0677
C 1.4384 -2.7375 1.4474
F 0.1118 1.3688 -3.6045
C 0.4924 0.0828 -3.3633
C -1.9616 1.1728 3.5926
C -2.3313 1.5354 1.1311
C 1.3163 0.1155 -2.0532
N 2.8574 -0.7548 -5.9727
H 0.1509 -1.1447 -0.8593
H 3.2039 0.3537 -4.2672
F -0.6240 -0.6477 -3.2101
H -1.6720 -0.4641 0.7428
H -0.1453 1.8592 -0.5045
H 2.2489 -2.6033 2.1707
H -1.8971 2.5406 1.1654
C 1.2559 -0.4346 -4.5430
C 0.5911 -0.1389 -0.7637
C -1.2262 0.5349 0.8108
H -2.4438 0.9134 4.5359
H 0.2490 1.5057 2.0118
C 0.9544 -0.4302 1.5987
H -3.7580 1.9694 2.6921
H -3.0722 1.5371 0.3284
N 0.7716 -1.1973 -5.4934
C -0.5589 0.8477 -0.5255
C -0.8556 0.1723 3.2738
N 2.5335 -0.1501 -4.8242
SMILES: CO[C@H]1N[C@H](C(=O)C(F)(F)c2nnn[nH]2)C[C@@H]2CCCC[C@H]21